Isomers (computed, isolated molecules, 298.15 K, ±0.2 kcal/mol)

C11H18O3:

isomer,ΔH relative to the lowest isomer listed (kcal/mol)
CC(=O)O[C@H]1CC[C@H](C(C)(C)C)C1=O,0.0
CC(=O)O[C@H]1CC[C@@H](C(C)(C)C)C1=O,1.1

C11H19N3:

isomer,ΔH relative to the lowest isomer listed (kcal/mol)
C#C[C@H]1CC[C@@H]2CCCC[C@]2(NN)N1,0.6
C#C[C@H]1CC[C@H]2CCCC[C@@]2(NN)N1,5.0
C#C[C@H]1CC[C@@H]2CCCC[C@@]2(NN)N1,0.0
C#C[C@H]1CC[C@H]2CCCC[C@]2(NN)N1,0.7